Calculated positions (Å) and forces (eV/Å, ±0.009), a distorted molecule. Atoms in the order of the SMILES, hydrogens last

## ClCCCC1CC1

Energy above the relaxed shape: 3.426 eV

atom x y z Fx Fy Fz
Cl1 -0.751 -2.591 0.999 -2.807 -0.913 2.695
C2 0.458 -2.025 0.091 1.364 -0.557 -7.873
C3 -0.016 -1.213 -1.266 -0.483 1.613 5.008
C4 -0.765 0.124 -0.717 7.357 -0.600 -8.939
C5 0.187 1.050 -0.187 2.451 2.620 0.082
C6 -0.381 2.163 0.709 3.177 5.460 -2.343
C7 0.332 1.160 1.295 4.505 -6.568 4.657
H8 0.982 -2.839 -0.433 -0.260 -0.461 0.568
H9 1.248 -1.497 0.398 2.285 2.273 2.735
H10 -0.776 -1.816 -1.648 -0.759 -1.037 -1.520
H11 0.871 -0.954 -1.857 -0.576 -0.267 -0.057
H12 -1.472 0.005 -0.146 -7.288 -2.001 5.976
H13 -1.146 0.542 -1.650 -0.441 0.225 -0.051
H14 1.068 1.339 -0.882 -1.478 -0.498 1.537
H15 0.144 3.227 0.726 -1.665 -2.257 -0.333
H16 -1.355 2.057 0.851 -4.157 0.534 0.376
H17 1.393 1.202 1.750 -1.730 0.691 -0.984
H18 -0.167 0.318 1.953 0.503 1.745 -1.535

Bond to hydrogen, length, relaxed length, force on H away from its neighbour:
C2–H8 1.101 1.086 -0.053
C2–H9 0.999 1.086 3.850
C3–H10 1.043 1.091 1.710
C3–H11 1.097 1.095 -0.498
C4–H12 0.917 1.092 9.605
C4–H13 1.091 1.092 0.284
C5–H14 1.159 1.084 -2.170
C6–H15 1.187 1.079 -2.765
C6–H16 0.990 1.081 4.087
C7–H17 1.155 1.080 -1.951
C7–H18 1.179 1.081 -2.315